Conformers, calculated (gas phase, atoms numbered as in the SMILES, hydrogens last, from a machine-learned potential, ±0.4 kJ/mol)

Cc1cccc(N(C)CBr)c1[P@@](C)CN

conformer	shape	ΔE (kJ/mol)
1	C5-C6-N7-C8 58°; C6-N7-C9-Br10 77°; C6-C11-P12-C13 -54°; C11-P12-C14-N15 59°; P12-C14-N15-H32 63°	0.0
2	C5-C6-N7-C8 64°; C6-N7-C9-Br10 79°; C6-C11-P12-C13 -62°; C11-P12-C14-N15 61°; P12-C14-N15-H32 170°	3.7
3	C5-C6-N7-C8 33°; C6-N7-C9-Br10 74°; C6-C11-P12-C13 122°; C11-P12-C14-N15 56°; P12-C14-N15-H32 -71°	5.0
4	C5-C6-N7-C8 41°; C6-N7-C9-Br10 74°; C6-C11-P12-C13 105°; C11-P12-C14-N15 170°; P12-C14-N15-H32 -62°	5.3
5	C5-C6-N7-C8 84°; C6-N7-C9-Br10 83°; C6-C11-P12-C13 166°; C11-P12-C14-N15 179°; P12-C14-N15-H32 177°	8.4

COC(=O)c1cocc1SC

conformer	shape	ΔE (kJ/mol)
1	C1-O2-C3-O4 -1°; O2-C3-C5-C6 -8°; C8-C9-S10-C11 -118°	0.0
2	C1-O2-C3-O4 2°; O2-C3-C5-C6 -174°; C8-C9-S10-C11 112°	3.6

C[C@@H](CCN)OC(=O)C[Si](C)(C)C

conformer	shape	ΔE (kJ/mol)
1	C1-C2-C3-C4 180°; C2-C3-C4-N5 62°; C3-C4-N5-H22 54°; C1-C2-O6-C7 136°; C2-O6-C7-O8 0°; hydrogen bond N5-H···O8 2.24 Å	0.0
2	C1-C2-C3-C4 180°; C2-C3-C4-N5 60°; C3-C4-N5-H22 170°; C1-C2-O6-C7 89°; C2-O6-C7-O8 1°	3.1
3	C1-C2-C3-C4 179°; C2-C3-C4-N5 61°; C3-C4-N5-H22 170°; C1-C2-O6-C7 84°; C2-O6-C7-O8 1°	3.9
4	C1-C2-C3-C4 -173°; C2-C3-C4-N5 -179°; C3-C4-N5-H22 177°; C1-C2-O6-C7 84°; C2-O6-C7-O8 3°	5.5
5	C1-C2-C3-C4 -60°; C2-C3-C4-N5 -56°; C3-C4-N5-H22 -63°; C1-C2-O6-C7 82°; C2-O6-C7-O8 1°	6.5

COc1cc(C(C)=O)ccc1C#Cc1ccc2nccnc2c1

conformer	shape	ΔE (kJ/mol)
1	C1-O2-C3-C4 -2°; C4-C5-C6-C7 180°	0.0
2	C1-O2-C3-C4 1°; C4-C5-C6-C7 180°	0.4
3	C1-O2-C3-C4 0°; C4-C5-C6-C7 180°	0.6
4	C1-O2-C3-C4 1°; C4-C5-C6-C7 -2°	4.6
5	C1-O2-C3-C4 0°; C4-C5-C6-C7 0°	4.6

C[Si](C)(C)CCCCl

conformer	shape	ΔE (kJ/mol)
1	C1-Si2-C5-C6 60°; Si2-C5-C6-C7 180°; C5-C6-C7-Cl8 -180°	0.0
2	C1-Si2-C5-C6 -59°; Si2-C5-C6-C7 178°; C5-C6-C7-Cl8 65°	0.7
3	C1-Si2-C5-C6 -42°; Si2-C5-C6-C7 -61°; C5-C6-C7-Cl8 -61°	4.2
4	C1-Si2-C5-C6 39°; Si2-C5-C6-C7 64°; C5-C6-C7-Cl8 176°	5.8
5	C1-Si2-C5-C6 -33°; Si2-C5-C6-C7 -80°; C5-C6-C7-Cl8 75°	11.5

FC(F)(F)O[C@@H]1CC[C@@H]2OCCC[C@@H]21

conformer	shape	ΔE (kJ/mol)
1	F1-C2-O5-C6 175°; C2-O5-C6-C7 -95°; C8 on C9 equatorial; C6 on C14 axial	0.0
2	F1-C2-O5-C6 -65°; C2-O5-C6-C7 -100°; C8 on C9 equatorial; C6 on C14 axial	4.9
3	F1-C2-O5-C6 -180°; C2-O5-C6-C7 -156°; C8 on C9 axial; C6 on C14 equatorial	7.5
4	F1-C2-O5-C6 176°; C2-O5-C6-C7 -89°; C8 on C9 axial; C6 on C14 equatorial	8.7
5	F1-C2-O5-C6 -174°; C2-O5-C6-C7 -149°	9.4